**Calculated vibrations of CCOCN(C)[C@H]1CC[C@H]2CC[C@H]3NCN(C)[C@@H]3C[C@@]2(C(F)F)N1, C17H32F2N4O (gas phase, harmonic)**

Vibrational wavenumbers, cm⁻¹: 15, 21, 34, 43, 48, 62, 81, 114, 129, 149, 161, 163, 181, 184, 208, 224, 241, 242, 248, 263, 279, 293, 312, 330, 338, 366, 379, 392, 418, 432, 444, 455, 481, 505, 528, 560, 565, 578, 606, 621, 656, 685, 729, 790, 801, 818, 839, 855, 858, 875, 896, 903, 911, 921, 946, 955, 965, 988, 996, 1004, 1027, 1046, 1059, 1070, 1077, 1083, 1092, 1095, 1098, 1111, 1114, 1138, 1140, 1144, 1154, 1156, 1159, 1168, 1173, 1176, 1197, 1203, 1210, 1226, 1239, 1249, 1262, 1274, 1291, 1298, 1304, 1326, 1331, 1339, 1345, 1353, 1360, 1363, 1367, 1377, 1379, 1383, 1390, 1396, 1397, 1405, 1406, 1417, 1420, 1420, 1428, 1442, 1459, 1462, 1468, 1477, 1488, 1494, 1497, 1498, 1501, 1505, 1505, 1511, 1515, 1518, 1520, 1521, 1524, 1530, 2935, 2988, 2997, 3000, 3003, 3008, 3016, 3020, 3024, 3028, 3040, 3043, 3044, 3049, 3059, 3061, 3070, 3072, 3074, 3084, 3092, 3094, 3096, 3100, 3103, 3118, 3121, 3129, 3130, 3135, 3473, 3516
Zero-point energy: 314.3 kcal/mol
Entropy at 298.15 K (vibrations below 60 cm^-1 counted as 60): 676.6 J/(mol K)
Rotational constants (GHz): 0.328, 0.162, 0.143